Computed bond lengths and angles (gas phase, atoms numbered as in the SMILES, hydrogens last)

C=C/C=N\C(C)(C)C:

bond	length (Å)
C1=C2	1.337
C2-C3	1.470
C3=N4	1.275
N4-C5	1.473
C5-C6	1.529
C5-C7	1.527
C5-C8	1.528
C1-H9	1.080
C1-H10	1.082
C2-H11	1.078
C3-H12	1.091
C6-H13	1.090
C6-H14	1.090
C6-H15	1.087
C7-H16	1.089
C7-H17	1.089
C7-H18	1.091
C8-H19	1.087
C8-H20	1.090
C8-H21	1.090

angle	value (degrees)
C1-C2-C3	119.9
C2-C3-N4	132.0
C3-N4-C5	123.9
N4-C5-C6	111.4
N4-C5-C7	105.2
N4-C5-C8	111.3
C6-C5-C7	108.3
C6-C5-C8	111.9
C7-C5-C8	108.4

C=C/C=N/C(C)C:

bond	length (Å)
C1=C2	1.337
C2-C3	1.457
C3=N4	1.273
N4-C5	1.455
C5-C6	1.521
C5-C7	1.521
C1-H8	1.079
C1-H9	1.082
C2-H10	1.082
C3-H11	1.097
C5-H12	1.099
C6-H13	1.089
C6-H14	1.089
C6-H15	1.090
C7-H16	1.089
C7-H17	1.089
C7-H18	1.090

angle	value (degrees)
C1-C2-C3	122.1
C2-C3-N4	121.5
C3-N4-C5	117.4
N4-C5-C6	108.6
N4-C5-C7	108.5
C6-C5-C7	111.2

C=C/C=N\C(C)C:

bond	length (Å)
C1=C2	1.337
C2-C3	1.466
C3=N4	1.276
N4-C5	1.461
C5-C6	1.519
C5-C7	1.523
C1-H8	1.080
C1-H9	1.082
C2-H10	1.081
C3-H11	1.090
C5-H12	1.095
C6-H13	1.089
C6-H14	1.090
C6-H15	1.089
C7-H16	1.090
C7-H17	1.090
C7-H18	1.090

angle	value (degrees)
C1-C2-C3	120.7
C2-C3-N4	129.0
C3-N4-C5	119.8
N4-C5-C6	108.2
N4-C5-C7	108.6
C6-C5-C7	111.2

C=C/C=N/C(N)=O:

bond	length (Å)
C1=C2	1.338
C2-C3	1.452
C3=N4	1.279
N4-C5	1.438
C5-N6	1.349
C5=O7	1.213
C1-H8	1.082
C1-H9	1.079
C2-H10	1.082
C3-H11	1.092
N6-H12	1.001
N6-H13	1.001

angle	value (degrees)
C1-C2-C3	121.2
C2-C3-N4	121.1
C3-N4-C5	113.6
N4-C5-N6	109.9
N4-C5-O7	125.8
N6-C5-O7	124.3